Effects of one substituent (computed, isolated molecules, 298.15 K, from a machine-learned potential, ±0.5 kcal/mol)

Bond dissociation enthalpy:

substituent: molecule; product; bond dissociation enthalpy (kcal/mol)
- phenyl: CCCC#CCc1ccccc1; CCCC#C[CH]c1ccccc1 + [H]; 78.2
- cyano: CCCC#CCC#N; CCCC#C[CH]C#N + [H]; 83.1
- hydroxy: CCCC#CCO; CCCC#C[CH]O + [H]; 83.6
- methoxy: CCCC#CCOC; CCCC#C[CH]OC + [H]; 83.9
- methylthio: CCCC#CCSC; CCCC#C[CH]SC + [H]; 84.0
- carboxy: CCCC#CCC(=O)O; CCCC#C[CH]C(=O)O + [H]; 84.3
- chloro: CCCC#CCCl; CCCC#C[CH]Cl + [H]; 86.9
- bromo: CCCC#CCBr; CCCC#C[CH]Br + [H]; 88.1
- methyl: CCC#CCCC; C[CH]C#CCCC + [H]; 88.3
- benzyl: CCCC#CCCc1ccccc1; CCCC#C[CH]Cc1ccccc1 + [H]; 88.6
- ethyl: CCCC#CCCC; CC[CH]C#CCCC + [H]; 89.0
- methylsulfonyl: CCCC#CCS(C)(=O)=O; CCCC#C[CH]S(C)(=O)=O + [H]; 90.1

Hydration of the carbonyl group with O:

substituent: molecule; product; reaction enthalpy (kcal/mol)
- 4-fluorophenyl: O=CC(Cc1ccc(F)cc1)C(=O)O; O=C(O)C(Cc1ccc(F)cc1)C(O)O; -10.9
- propynyl: CC#CCC(C=O)C(=O)O; CC#CCC(C(=O)O)C(O)O; -10.9
- 4-cyanophenyl: N#Cc1ccc(CC(C=O)C(=O)O)cc1; N#Cc1ccc(CC(C(=O)O)C(O)O)cc1; -10.7
- isopropyl: CC(C)CC(C=O)C(=O)O; CC(C)CC(C(=O)O)C(O)O; -10.5
- dihydroxyboryl: O=CC(CB(O)O)C(=O)O; O=C(O)C(CB(O)O)C(O)O; -9.6
- chloromethyl: O=CC(CCCl)C(=O)O; O=C(O)C(CCCl)C(O)O; -9.3
- propargyl: C#CCCC(C=O)C(=O)O; C#CCCC(C(=O)O)C(O)O; -9.2
- H: CC(C=O)C(=O)O; CC(C(=O)O)C(O)O; -8.8